# Conformers (calculated, gas phase, atoms numbered as in the SMILES, hydrogens last, ±0.1 kcal/mol)

## CC#C[C@H]1C=C[C@H](C(F)F)C=C1

conformer: shape; energy above the lowest (kcal/mol)
1: C6-C7-C8-F9 177°; 0.00
2: C6-C7-C8-F9 60°; 1.18

## CC#C[C@H]1C=C[C@H](CC#N)C=C1

1: C6-C7-C8-C9 175°; 0.00
2: C6-C7-C8-C9 -62°; 0.11

## CC#C[C@H]1C=C[C@@H](Cc2ccccc2)C=C1

conformer: shape | energy above the lowest (kcal/mol)
1: C6-C7-C8-C9 63°; C7-C8-C9-C10 89° | 0.00
2: C6-C7-C8-C9 -61°; C7-C8-C9-C10 -74° | 0.54
3: C6-C7-C8-C9 -62°; C7-C8-C9-C10 103° | 0.55
4: C6-C7-C8-C9 -174°; C7-C8-C9-C10 -105° | 0.55
5: C6-C7-C8-C9 -62°; C7-C8-C9-C10 104° | 0.55

## CC#C[C@H]1C=C[C@@H](c2ccc(N)cc2)C=C1

1: C6-C7-C8-C9 -119°; C10-C11-N12-H26 -156° | 0.00
2: C6-C7-C8-C9 -117°; C10-C11-N12-H26 27° | 0.00
3: C6-C7-C8-C9 -118°; C10-C11-N12-H26 156° | 0.01
4: C6-C7-C8-C9 59°; C10-C11-N12-H26 -156° | 0.02
5: C6-C7-C8-C9 62°; C10-C11-N12-H26 -27° | 0.04

## CC#C[C@H]1C=C[C@H](c2ccc(N)cc2)C=C1

1: C6-C7-C8-C9 -60°; C10-C11-N12-H26 -27° | 0.00
2: C6-C7-C8-C9 117°; C10-C11-N12-H26 27° | 0.03

## CC#C[C@H]1C=C[C@@H](c2ccc(OC)cc2)C=C1

1: C6-C7-C8-C9 62°; C10-C11-O12-C13 180° | 0.00
2: C6-C7-C8-C9 -118°; C10-C11-O12-C13 0° | 0.03
3: C6-C7-C8-C9 -118°; C10-C11-O12-C13 0° | 0.04
4: C6-C7-C8-C9 -121°; C10-C11-O12-C13 178° | 0.13
5: C6-C7-C8-C9 62°; C10-C11-O12-C13 0° | 0.14